**Calculated conformers (gas phase, atoms numbered as in the SMILES, hydrogens last, machine-learned potential, ±0.1 kcal/mol)**

C=C(CO/C=C/C)[C@H]1CO1:

conformer	shape	ΔE (kcal/mol)
1	C1-C2-C3-O4 -125°; C2-C3-O4-C5 -178°; C3-O4-C5-C6 -1°; C1-C2-C8-C9 -73°	0.00
2	C1-C2-C3-O4 -2°; C2-C3-O4-C5 180°; C3-O4-C5-C6 -1°; C1-C2-C8-C9 -72°	0.62
3	C1-C2-C3-O4 128°; C2-C3-O4-C5 -68°; C3-O4-C5-C6 156°; C1-C2-C8-C9 -70°	0.64
4	C1-C2-C3-O4 3°; C2-C3-O4-C5 -179°; C3-O4-C5-C6 0°; C1-C2-C8-C9 46°	1.18

C=C(CO/C=C\C)[C@H]1CO1:

conformer	shape	ΔE (kcal/mol)
1	C1-C2-C3-O4 127°; C2-C3-O4-C5 -69°; C3-O4-C5-C6 150°; C1-C2-C8-C9 -71°	0.00
2	C1-C2-C3-O4 -127°; C2-C3-O4-C5 67°; C3-O4-C5-C6 -164°; C1-C2-C8-C9 -71°	0.76
3	C1-C2-C3-O4 -127°; C2-C3-O4-C5 66°; C3-O4-C5-C6 -159°; C1-C2-C8-C9 -72°	0.77
4	C1-C2-C3-O4 -125°; C2-C3-O4-C5 69°; C3-O4-C5-C6 -178°; C1-C2-C8-C9 -71°	0.82
5	C1-C2-C3-O4 127°; C2-C3-O4-C5 179°; C3-O4-C5-C6 -160°; C1-C2-C8-C9 -69°	1.21

C#C/C(=C\c1nnc(Br)s1)[C@H]1COC[C@H](Cl)C1:

conformer	shape	ΔE (kcal/mol)
1	C3-C4-C5-N6 179°; C2-C3-C11-C12 172°; C3 on C11 equatorial; Cl16 on C15 axial	0.00
2	C3-C4-C5-N6 -179°; C2-C3-C11-C12 104°; C3 on C11 equatorial; Cl16 on C15 axial	0.56
3	C3-C4-C5-N6 1°; C2-C3-C11-C12 -62°; C3 on C11 equatorial; Cl16 on C15 axial	2.82
4	C3-C4-C5-N6 -180°; C2-C3-C11-C12 -55°	3.67
5	C3-C4-C5-N6 5°; C2-C3-C11-C12 -63°	7.02

C#C/C(=C\c1nnc(Br)s1)[C@H]1COC[C@@H](Cl)C1:

conformer	shape	ΔE (kcal/mol)
1	C3-C4-C5-N6 179°; C2-C3-C11-C12 -64°; C3 on C11 equatorial; Cl16 on C15 equatorial	0.00
2	C3-C4-C5-N6 -180°; C2-C3-C11-C12 64°; C3 on C11 equatorial; Cl16 on C15 equatorial	0.70
3	C3-C4-C5-N6 -179°; C2-C3-C11-C12 174°; C3 on C11 equatorial; Cl16 on C15 equatorial	1.17
4	C3-C4-C5-N6 3°; C2-C3-C11-C12 -62°; C3 on C11 equatorial; Cl16 on C15 equatorial	4.24

C=C[C@H](C#CC)C[C@H](C=C)c1ccc(C#N)cc1:

conformer	shape	ΔE (kcal/mol)
1	C1-C2-C3-C4 3°; C2-C3-C7-C8 -176°; C3-C7-C8-C9 -174°; C7-C8-C9-C10 -132°; C7-C8-C11-C12 -119°	0.00
2	C1-C2-C3-C4 -125°; C2-C3-C7-C8 180°; C3-C7-C8-C9 -177°; C7-C8-C9-C10 -3°; C7-C8-C11-C12 74°	0.03
3	C1-C2-C3-C4 2°; C2-C3-C7-C8 57°; C3-C7-C8-C9 -167°; C7-C8-C9-C10 -132°; C7-C8-C11-C12 -120°	0.61
4	C1-C2-C3-C4 3°; C2-C3-C7-C8 56°; C3-C7-C8-C9 -170°; C7-C8-C9-C10 117°; C7-C8-C11-C12 -120°	0.79
5	C1-C2-C3-C4 -126°; C2-C3-C7-C8 -70°; C3-C7-C8-C9 -71°; C7-C8-C9-C10 -11°; C7-C8-C11-C12 -101°	1.55

C=C[C@H](C#CC)C[C@@H](C=C)c1ccc(C#N)cc1:

conformer	shape	ΔE (kcal/mol)
1	C1-C2-C3-C4 4°; C2-C3-C7-C8 -174°; C3-C7-C8-C9 64°; C7-C8-C9-C10 -113°; C7-C8-C11-C12 -60°	0.00
2	C1-C2-C3-C4 4°; C2-C3-C7-C8 -175°; C3-C7-C8-C9 63°; C7-C8-C9-C10 -113°; C7-C8-C11-C12 121°	0.01
3	C1-C2-C3-C4 -117°; C2-C3-C7-C8 -63°; C3-C7-C8-C9 177°; C7-C8-C9-C10 3°; C7-C8-C11-C12 115°	0.17
4	C1-C2-C3-C4 -122°; C2-C3-C7-C8 -62°; C3-C7-C8-C9 179°; C7-C8-C9-C10 -116°; C7-C8-C11-C12 -54°	0.25
5	C1-C2-C3-C4 -4°; C2-C3-C7-C8 79°; C3-C7-C8-C9 176°; C7-C8-C9-C10 -113°; C7-C8-C11-C12 -63°	0.90